Electron affinities of radicals (calculated, isolated molecules, 298.15 K, machine-learned potential, ±0.4 kcal/mol):

radical: anion; electron affinity (kcal/mol)
- [N-]=[N+]=NCC[NH]: [N-]=[N+]=NCC[NH-]; 27.5